# Conformers (calculated, gas phase, atoms numbered as in the SMILES, hydrogens last, machine-learned potential, ±0.4 kJ/mol)

## CC(C)(C)[C@H]1CC[C@]2(C)C[C@@H]2S1

{"conformer": "1", "shape": "C1-C2-C5-C6 69°", "relative_energy_kj_per_mol": 0.0}
{"conformer": "2", "shape": "C1-C2-C5-C6 58°", "relative_energy_kj_per_mol": 7.2}

## CC(C)(C)[C@H]1CC[C@@]2(C)C[C@H]2S1

{"conformer": "1", "shape": "C1-C2-C5-C6 -53°", "relative_energy_kj_per_mol": 0.0}
{"conformer": "2", "shape": "C1-C2-C5-C6 52°", "relative_energy_kj_per_mol": 3.3}

## CC(C)(C)[C@H]1CC[C@]2(C)CNC[C@@H]2C1

{"conformer": "1", "shape": "C1-C2-C5-C6 -61°; C2 on C5 equatorial; C9 on C8 axial; C10 on C8 equatorial; C12 on C13 axial", "relative_energy_kj_per_mol": 0.0}
{"conformer": "2", "shape": "C1-C2-C5-C6 48°", "relative_energy_kj_per_mol": 11.1}
{"conformer": "3", "shape": "C1-C2-C5-C6 -73°", "relative_energy_kj_per_mol": 11.9}

## CC(C)(C)[C@H]1CC[C@@]2(C)CNC[C@@H]2C1

{"conformer": "1", "shape": "C1-C2-C5-C6 -178°", "relative_energy_kj_per_mol": 0.0}
{"conformer": "2", "shape": "C1-C2-C5-C6 -48°; C2 on C5 axial; C9 on C8 axial; C10 on C8 equatorial; C12 on C13 equatorial", "relative_energy_kj_per_mol": 1.8}

## CC(C)(C)[C@H]1CC[C@]2(COc3cnno3)C[C@H]2C1

{"conformer": "1", "shape": "C1-C2-C5-C6 53°; C7-C8-C9-O10 -82°; C8-C9-O10-C11 178°; C9-O10-C11-C12 0°", "relative_energy_kj_per_mol": 0.0}
{"conformer": "2", "shape": "C1-C2-C5-C6 53°; C7-C8-C9-O10 -82°; C8-C9-O10-C11 178°; C9-O10-C11-C12 -177°; C2 on C5 equatorial; C9 on C8 axial; C16 on C8 equatorial; C16 on C17 equatorial", "relative_energy_kj_per_mol": 0.5}
{"conformer": "3", "shape": "C1-C2-C5-C6 -67°; C7-C8-C9-O10 -84°; C8-C9-O10-C11 93°; C9-O10-C11-C12 -170°", "relative_energy_kj_per_mol": 1.4}
{"conformer": "4", "shape": "C1-C2-C5-C6 53°; C7-C8-C9-O10 -68°; C8-C9-O10-C11 -78°; C9-O10-C11-C12 165°", "relative_energy_kj_per_mol": 1.6}
{"conformer": "5", "shape": "C1-C2-C5-C6 172°; C7-C8-C9-O10 171°; C8-C9-O10-C11 -175°; C9-O10-C11-C12 0°", "relative_energy_kj_per_mol": 6.0}

## CC(C)(C)[C@H]1CC[C@]2(COc3cnno3)C[C@@H]2C1

{"conformer": "1", "shape": "C1-C2-C5-C6 -173°; C7-C8-C9-O10 64°; C8-C9-O10-C11 -177°; C9-O10-C11-C12 -1°", "relative_energy_kj_per_mol": 0.0}
{"conformer": "2", "shape": "C1-C2-C5-C6 -172°; C7-C8-C9-O10 65°; C8-C9-O10-C11 -176°; C9-O10-C11-C12 179°", "relative_energy_kj_per_mol": 0.7}
{"conformer": "3", "shape": "C1-C2-C5-C6 -52°; C7-C8-C9-O10 -65°; C8-C9-O10-C11 176°; C9-O10-C11-C12 180°", "relative_energy_kj_per_mol": 2.2}
{"conformer": "4", "shape": "C1-C2-C5-C6 -172°; C7-C8-C9-O10 -58°; C8-C9-O10-C11 -82°; C9-O10-C11-C12 164°", "relative_energy_kj_per_mol": 2.2}
{"conformer": "5", "shape": "C1-C2-C5-C6 -173°; C7-C8-C9-O10 -179°; C8-C9-O10-C11 -179°; C9-O10-C11-C12 0°", "relative_energy_kj_per_mol": 5.4}